**Conformers of C#Cc1cccc(/C=C/CC(F)(F)F)c1, computed (isolated molecules, atoms numbered as in the SMILES, hydrogens last, ±0.4 kJ/mol)**

conformer: shape | ΔE (kJ/mol)
1: C6-C7-C8-C9 12°; C8-C9-C10-C11 118°; C9-C10-C11-F12 -62° | 0.0
2: C6-C7-C8-C9 7°; C8-C9-C10-C11 -120°; C9-C10-C11-F12 -178° | 0.1
3: C6-C7-C8-C9 -170°; C8-C9-C10-C11 118°; C9-C10-C11-F12 59° | 0.2
4: C6-C7-C8-C9 167°; C8-C9-C10-C11 118°; C9-C10-C11-F12 -62° | 0.2
5: C6-C7-C8-C9 164°; C8-C9-C10-C11 0°; C9-C10-C11-F12 -60° | 7.1